Tautomeric equilibria, calculated (isolated molecules, 298.15 K, ±0.018 eV)

| tautomer A | tautomer B | ΔH (A to B) (eV) | ΔG (A to B) (eV) |
| --- | --- | --- | --- |
| CN(C)CC(=O)OCN | CN(C)C=C(O)OCN | 0.905 | 0.902 |